Calculated conformers (isolated molecules, atoms numbered as in the SMILES, hydrogens last, machine-learned potential, ±0.4 kJ/mol)

CCc1coc(OC)n1

conformer: shape, relative energy (kJ/mol)
- 1: C1-C2-C3-C4 117°; O5-C6-O7-C8 -180°, 0.00
- 2: C1-C2-C3-C4 118°; O5-C6-O7-C8 -2°, 13.60

Br[C@H]1CC[C@H](c2ccncc2)CC1

- 1: C4-C5-C6-C7 -62°; Br1 on C2 equatorial; C6 on C5 equatorial, 0.00
- 2: C4-C5-C6-C7 -54°, 28.96

C=C/C=C(/C(=O)C=C)[Si](C)(C)C

- 1: C1-C2-C3-C4 -179°; C3-C4-C5-O6 -127°; C4-C5-C7-C8 15°; C3-C4-Si9-C10 65°, 0.00
- 2: C1-C2-C3-C4 -179°; C3-C4-C5-O6 -138°; C4-C5-C7-C8 -177°; C3-C4-Si9-C10 -51°, 1.59
- 3: C1-C2-C3-C4 -45°; C3-C4-C5-O6 -131°; C4-C5-C7-C8 19°; C3-C4-Si9-C10 95°, 15.26
- 4: C1-C2-C3-C4 46°; C3-C4-C5-O6 144°; C4-C5-C7-C8 174°; C3-C4-Si9-C10 25°, 15.36

C=C/C=C(\C(=O)C=C)[Si](C)(C)C

- 1: C1-C2-C3-C4 179°; C3-C4-C5-O6 111°; C4-C5-C7-C8 -1°; C3-C4-Si9-C10 -107°, 0.00
- 2: C1-C2-C3-C4 179°; C3-C4-C5-O6 134°; C4-C5-C7-C8 180°; C3-C4-Si9-C10 19°, 2.69

CN(O)c1nc(O)n(/C=N/c2n[nH]c(C=O)n2)n1

- 1: C1-N2-O3-H22 153°; C1-N2-C4-N5 166°; N5-C6-O7-H23 -180°; C6-N8-C9-N10 0°; C9-N10-C11-N12 -180°; hydrogen bond O7-H···N10 1.83 Å, 0.00
- 2: C1-N2-O3-H22 140°; C1-N2-C4-N5 -38°; N5-C6-O7-H23 179°; C6-N8-C9-N10 0°; C9-N10-C11-N12 -180°; hydrogen bond O7-H···N10 1.83 Å, 0.77
- 3: C1-N2-O3-H22 152°; C1-N2-C4-N5 166°; N5-C6-O7-H23 -179°; C6-N8-C9-N10 0°; C9-N10-C11-N12 -17°; hydrogen bond O7-H···N10 1.83 Å, 5.80
- 4: C1-N2-O3-H22 137°; C1-N2-C4-N5 -38°; N5-C6-O7-H23 180°; C6-N8-C9-N10 -2°; C9-N10-C11-N12 -9°; hydrogen bond O7-H···N10 1.82 Å, 6.41

C#CC[C@@](C)(CC#Cc1nc[nH]n1)[C@@]1(NC[C@H]2CCCS2)C[C@H]1Cl

- 1: C2-C3-C4-C5 -56°; C3-C4-C6-C7 61°; C3-C4-C14-N15 -38°; C4-C14-N15-C16 84°; C14-N15-C16-C17 148°, 0.00
- 2: C2-C3-C4-C5 -57°; C3-C4-C6-C7 60°; C3-C4-C14-N15 -168°; C4-C14-N15-C16 115°; C14-N15-C16-C17 -166°, 5.46
- 3: C2-C3-C4-C5 60°; C3-C4-C6-C7 178°; C3-C4-C14-N15 -59°; C4-C14-N15-C16 -106°; C14-N15-C16-C17 156°, 14.80
- 4: C2-C3-C4-C5 -179°; C3-C4-C6-C7 -64°; C3-C4-C14-N15 52°; C4-C14-N15-C16 -101°; C14-N15-C16-C17 171°, 15.84
- 5: C2-C3-C4-C5 -54°; C3-C4-C6-C7 -167°; C3-C4-C14-N15 74°; C4-C14-N15-C16 -163°; C14-N15-C16-C17 -174°, 16.23